A distorted molecule, calculated positions (nm) and forces (kJ/mol/nm, ±9). Atoms in the order of the SMILES, hydrogens last

OB(O)[C@H]1CC[C@H](O)C1

Energy above the relaxed shape: 71.3 kJ/mol

O1: at (0.0483, -0.0626, 0.2622); force (-2110, -93, 387)
B2: at (-0.0705, -0.0506, 0.1821); force (2772, -140, 577)
O3: at (-0.1943, -0.0587, 0.2317); force (-889, 110, -888)
C4: at (-0.0476, -0.0243, 0.0301); force (-586, 1915, 691)
C5: at (-0.0216, 0.1338, 0.0043); force (-1600, -1196, -1393)
C6: at (0.0529, 0.1382, -0.1354); force (-1892, -3105, 2119)
C7: at (0.0813, -0.0133, -0.1702); force (469, 1948, 514)
O8: at (-0.0186, -0.0510, -0.2635); force (651, -628, 90)
C9: at (0.0680, -0.0874, -0.0385); force (-991, -1153, -691)
H10: at (0.0219, -0.0785, 0.3558); force (557, 198, -1018)
H11: at (-0.2083, -0.0690, 0.3237); force (30, -129, 1125)
H12: at (-0.1362, -0.0535, -0.0189); force (-1198, -56, -789)
H13: at (-0.1165, 0.1958, 0.0020); force (979, -854, 108)
H14: at (0.0388, 0.1692, 0.0826); force (872, 576, 925)
H15: at (0.1410, 0.1875, -0.1235); force (2322, 1566, -17)
H16: at (-0.0136, 0.1825, -0.2026); force (-527, 566, -1384)
H17: at (0.1853, -0.0193, -0.2064); force (-444, -310, -479)
H18: at (-0.0023, -0.1450, -0.2754); force (-378, 0, -318)
H19: at (0.0544, -0.1968, -0.0510); force (21, 451, -165)
H20: at (0.1478, -0.0771, 0.0275); force (1942, 334, 607)